Calculated geometry and vibrations (isolated molecules, Å, at the energy minimum)

C/C=C\[C@H](SC)[C@@H](O)Oc1nnco1, C8H12N2O3S:

Vibrational wavenumbers, cm⁻¹: 29, 38, 52, 68, 72, 115, 148, 168, 183, 193, 218, 254, 281, 327, 374, 409, 441, 550, 570, 605, 635, 646, 734, 738, 748, 797, 828, 832, 917, 938, 966, 973, 984, 992, 995, 995, 1049, 1051, 1068, 1128, 1150, 1190, 1221, 1258, 1267, 1292, 1346, 1360, 1376, 1414, 1429, 1445, 1461, 1475, 1492, 1496, 1507, 1570, 1650, 1711, 3038, 3051, 3099, 3112, 3117, 3137, 3141, 3150, 3164, 3170, 3303, 3653
Zero-point energy: 5.539 eV
Entropy at 298.15 K (vibrations below 60 cm^-1 counted as 60): 515.3 J/(mol K)
Rotational constants (GHz): 0.780, 0.469, 0.372

26
C8H12N2O3S
C 1.824 2.199 1.081
C 0.512 2.816 0.716
C -0.504 2.234 0.072
C -0.519 0.815 -0.417
S -1.149 0.842 -2.122
C -0.625 -0.770 -2.745
C -1.401 -0.034 0.504
O -2.733 0.227 0.378
O -1.220 -1.458 0.192
C -0.115 -1.988 0.655
N 0.877 -1.438 1.275
N 1.772 -2.494 1.536
C 1.230 -3.545 1.043
O 0.021 -3.313 0.458
H 2.628 2.637 0.487
H 1.839 1.120 0.949
H 2.055 2.404 2.126
H 0.376 3.851 1.006
H -1.407 2.805 -0.107
H 0.486 0.399 -0.424
H 0.433 -0.920 -2.538
H -0.770 -0.738 -3.822
H -1.209 -1.579 -2.320
H -1.106 0.101 1.542
H -2.902 0.376 -0.565
H 1.606 -4.550 1.038

CN(/C=C\C#N)CCC#N, C7H9N3:

Vibrational wavenumbers, cm⁻¹: 44, 65, 80, 103, 143, 168, 188, 292, 341, 362, 403, 422, 462, 567, 593, 682, 740, 799, 838, 918, 971, 982, 1026, 1058, 1114, 1159, 1201, 1239, 1258, 1329, 1378, 1399, 1421, 1463, 1469, 1486, 1496, 1509, 1537, 1682, 2247, 2297, 3035, 3076, 3079, 3108, 3129, 3137, 3151, 3190, 3225
Zero-point energy: 4.157 eV
Entropy at 298.15 K (vibrations below 60 cm^-1 counted as 60): 431.6 J/(mol K)
Rotational constants (GHz): 1.907, 1.000, 0.753

19
C7H9N3
C 1.508 -0.563 1.375
N 0.607 -0.494 0.237
C 1.097 -0.498 -1.020
C 0.467 -0.451 -2.226
C -0.929 -0.366 -2.454
N -2.070 -0.280 -2.653
C -0.812 -0.436 0.521
C -1.387 0.982 0.429
C -0.749 1.881 1.390
N -0.212 2.553 2.162
H 2.535 -0.557 1.022
H 1.339 -1.482 1.939
H 1.364 0.290 2.036
H 2.177 -0.546 -1.056
H 1.092 -0.469 -3.104
H -1.356 -1.074 -0.171
H -0.962 -0.826 1.526
H -2.459 0.955 0.622
H -1.251 1.382 -0.575

CN(C)COCOCCCO, C7H17NO3:

Vibrational wavenumbers, cm⁻¹: 26, 55, 60, 79, 118, 163, 183, 240, 251, 260, 292, 332, 363, 393, 411, 422, 495, 562, 566, 651, 819, 881, 904, 926, 957, 965, 1050, 1058, 1070, 1077, 1110, 1117, 1128, 1152, 1164, 1186, 1206, 1239, 1256, 1265, 1299, 1325, 1332, 1346, 1378, 1394, 1424, 1430, 1443, 1450, 1466, 1474, 1480, 1496, 1504, 1510, 1512, 1521, 1524, 1526, 1534, 2948, 2952, 2976, 2983, 3013, 3044, 3052, 3064, 3077, 3080, 3086, 3090, 3098, 3129, 3131, 3136, 3750
Zero-point energy: 6.846 eV
Entropy at 298.15 K (vibrations below 60 cm^-1 counted as 60): 472.1 J/(mol K)
Rotational constants (GHz): 1.691, 0.668, 0.531

28
C7H17NO3
C -2.510 2.172 0.457
N -1.620 1.256 -0.233
C -1.607 1.505 -1.664
C -0.290 1.306 0.313
O -0.218 0.701 1.592
C -0.621 -0.642 1.603
O 0.145 -1.450 0.751
C 1.509 -1.577 1.153
C 2.283 -2.197 0.009
C 2.242 -1.352 -1.255
O 0.972 -1.362 -1.886
H -2.233 3.223 0.279
H -3.531 2.022 0.110
H -2.473 1.982 1.527
H -2.615 1.383 -2.057
H -0.952 0.789 -2.158
H -1.267 2.522 -1.912
H 0.063 2.333 0.480
H 0.382 0.807 -0.387
H -0.513 -0.962 2.641
H -1.645 -0.746 1.255
H 1.560 -2.198 2.052
H 1.910 -0.589 1.392
H 1.890 -3.191 -0.212
H 3.321 -2.314 0.327
H 2.952 -1.736 -1.985
H 2.543 -0.324 -1.012
H 0.319 -1.360 -1.178

C[C@H](S)N1CCC[C@H]2CS[C@](Nc3ncco3)(S(N)(=O)=O)C[C@H]21, C13H22N4O3S3:

Vibrational wavenumbers, cm⁻¹: 11, 41, 59, 63, 77, 83, 91, 109, 138, 169, 176, 178, 190, 213, 232, 246, 252, 266, 277, 287, 320, 325, 339, 346, 372, 391, 404, 426, 452, 475, 494, 500, 537, 545, 557, 569, 577, 614, 619, 628, 675, 724, 735, 746, 754, 773, 788, 818, 836, 847, 864, 874, 897, 915, 924, 929, 948, 973, 987, 1007, 1025, 1042, 1044, 1063, 1087, 1094, 1096, 1105, 1126, 1129, 1161, 1165, 1168, 1188, 1196, 1204, 1213, 1232, 1251, 1269, 1280, 1291, 1300, 1318, 1333, 1341, 1365, 1375, 1389, 1397, 1399, 1406, 1411, 1416, 1433, 1465, 1472, 1473, 1486, 1490, 1497, 1498, 1504, 1515, 1579, 1589, 1632, 2707, 2951, 3014, 3040, 3045, 3047, 3051, 3071, 3079, 3092, 3104, 3110, 3112, 3114, 3125, 3130, 3137, 3277, 3310, 3481, 3543, 3614
Zero-point energy: 9.939 eV
Entropy at 298.15 K (vibrations below 60 cm^-1 counted as 60): 652.8 J/(mol K)
Rotational constants (GHz): 0.282, 0.184, 0.171

45
C13H22N4O3S3
C -3.990 0.790 0.733
C -2.638 0.287 0.264
S -2.276 -1.353 1.140
N -1.596 1.252 0.434
C -1.237 1.637 1.789
C -0.557 2.996 1.754
C 0.675 2.939 0.862
C 0.344 2.416 -0.536
C 1.648 2.178 -1.316
S 1.526 0.904 -2.600
C 1.185 -0.501 -1.486
N 2.438 -1.202 -1.220
C 2.511 -2.240 -0.313
N 2.910 -3.449 -0.551
C 2.899 -4.058 0.704
C 2.463 -3.176 1.622
O 2.219 -1.983 0.979
S 0.089 -1.616 -2.460
N -0.137 -2.936 -1.550
O 0.870 -2.003 -3.590
O -1.193 -1.003 -2.600
C 0.483 -0.053 -0.208
C -0.473 1.121 -0.482
H -4.023 0.921 1.812
H -4.200 1.744 0.250
H -4.769 0.081 0.458
H -2.675 0.040 -0.795
H -3.511 -1.851 1.021
H -2.141 1.679 2.392
H -0.572 0.899 2.262
H -0.277 3.295 2.765
H -1.266 3.732 1.370
H 1.147 3.920 0.782
H 1.414 2.278 1.327
H -0.262 3.159 -1.058
H 1.967 3.078 -1.838
H 2.456 1.891 -0.642
H 2.882 -1.479 -2.086
H 3.195 -5.082 0.838
H 2.269 -3.202 2.676
H -0.769 -2.817 -0.768
H 0.676 -3.519 -1.406
H 1.249 0.227 0.514
H -0.044 -0.902 0.221
H -0.910 0.964 -1.465